Conformers, computed (isolated molecules, atoms numbered as in the SMILES, hydrogens last, machine-learned potential, ±0.4 kJ/mol)

**COC(=O)[C@@H]1CC[C@@H](F)[C@@H]1N**

| conformer | shape | energy above the lowest (kJ/mol) |
| --- | --- | --- |
| 1 | C1-O2-C3-O4 0°; O2-C3-C5-C6 -51°; C8-C10-N11-H22 -176°; hydrogen bond N11-H···O4 2.22 Å | 0.0 |
| 2 | C1-O2-C3-O4 0°; O2-C3-C5-C6 -92°; C8-C10-N11-H22 -50° | 4.0 |
| 3 | C1-O2-C3-O4 -2°; O2-C3-C5-C6 159°; C8-C10-N11-H22 179° | 4.9 |
| 4 | C1-O2-C3-O4 1°; O2-C3-C5-C6 -46°; C8-C10-N11-H22 -179° | 7.0 |

**COC(=O)[C@@H]1CC[C@@H](F)[C@H]1N**

| conformer | shape | energy above the lowest (kJ/mol) |
| --- | --- | --- |
| 1 | C1-O2-C3-O4 0°; O2-C3-C5-C6 -65°; C8-C10-N11-H22 59° | 0.0 |
| 2 | C1-O2-C3-O4 0°; O2-C3-C5-C6 -166°; C8-C10-N11-H22 172° | 0.6 |
| 3 | C1-O2-C3-O4 1°; O2-C3-C5-C6 -111°; C8-C10-N11-H22 45° | 1.3 |
| 4 | C1-O2-C3-O4 0°; O2-C3-C5-C6 28°; C8-C10-N11-H22 56° | 4.3 |
| 5 | C1-O2-C3-O4 1°; O2-C3-C5-C6 -160°; C8-C10-N11-H22 58° | 11.7 |

**COC(=O)[C@@H]1CC[C@@H](F)C[C@H](NN)C1**

| conformer | shape | energy above the lowest (kJ/mol) |
| --- | --- | --- |
| 1 | C1-O2-C3-O4 -1°; O2-C3-C5-C6 -79°; C10-C11-N12-N13 169°; C11-N12-N13-H28 -32° | 0.0 |
| 2 | C1-O2-C3-O4 0°; O2-C3-C5-C6 53°; C10-C11-N12-N13 73°; C11-N12-N13-H28 -90° | 0.3 |
| 3 | C1-O2-C3-O4 0°; O2-C3-C5-C6 61°; C10-C11-N12-N13 169°; C11-N12-N13-H28 -86° | 1.4 |
| 4 | C1-O2-C3-O4 1°; O2-C3-C5-C6 -156°; C10-C11-N12-N13 172°; C11-N12-N13-H28 154° | 2.4 |
| 5 | C1-O2-C3-O4 2°; O2-C3-C5-C6 -153°; C10-C11-N12-N13 -55°; C11-N12-N13-H28 91° | 4.5 |

**COC(=O)[C@@H]1CC[C@H](F)C[C@@H](NN)C1**

| conformer | shape | energy above the lowest (kJ/mol) |
| --- | --- | --- |
| 1 | C1-O2-C3-O4 1°; O2-C3-C5-C6 -158°; C10-C11-N12-N13 -72°; C11-N12-N13-H28 89° | 0.0 |
| 2 | C1-O2-C3-O4 0°; O2-C3-C5-C6 -179°; C10-C11-N12-N13 -170°; C11-N12-N13-H28 -26° | 0.3 |
| 3 | C1-O2-C3-O4 1°; O2-C3-C5-C6 -163°; C10-C11-N12-N13 -71°; C11-N12-N13-H28 160° | 0.9 |
| 4 | C1-O2-C3-O4 -1°; O2-C3-C5-C6 -65°; C10-C11-N12-N13 -69°; C11-N12-N13-H28 -85° | 1.7 |
| 5 | C1-O2-C3-O4 3°; O2-C3-C5-C6 -145°; C10-C11-N12-N13 57°; C11-N12-N13-H28 151° | 3.2 |

**COC(=O)[C@@H]1CC[C@@H](F)C[C@H]1CN**

| conformer | shape | energy above the lowest (kJ/mol) |
| --- | --- | --- |
| 1 | C1-O2-C3-O4 1°; O2-C3-C5-C6 -136°; C10-C11-C12-N13 67°; C11-C12-N13-H28 82°; C3 on C5 equatorial; F9 on C8 equatorial; C12 on C11 equatorial | 0.0 |
| 2 | C1-O2-C3-O4 0°; O2-C3-C5-C6 46°; C10-C11-C12-N13 69°; C11-C12-N13-H28 83°; C3 on C5 equatorial; F9 on C8 equatorial; C12 on C11 equatorial | 0.5 |
| 3 | C1-O2-C3-O4 0°; O2-C3-C5-C6 -104°; C10-C11-C12-N13 -62°; C11-C12-N13-H28 62°; C3 on C5 equatorial; F9 on C8 equatorial; C12 on C11 equatorial | 3.5 |
| 4 | C1-O2-C3-O4 -1°; O2-C3-C5-C6 52°; C10-C11-C12-N13 70°; C11-C12-N13-H28 -54°; C3 on C5 equatorial; F9 on C8 equatorial; C12 on C11 equatorial | 4.1 |
| 5 | C1-O2-C3-O4 1°; O2-C3-C5-C6 -115°; C10-C11-C12-N13 -176°; C11-C12-N13-H28 47°; C3 on C5 equatorial; F9 on C8 equatorial; C12 on C11 equatorial | 4.2 |

**COC(=O)[C@@H]1CC[C@H](F)C[C@@H]1CN**

| conformer | shape | energy above the lowest (kJ/mol) |
| --- | --- | --- |
| 1 | C1-O2-C3-O4 0°; O2-C3-C5-C6 -73°; C10-C11-C12-N13 179°; C11-C12-N13-H28 170°; C3 on C5 axial; F9 on C8 equatorial; C12 on C11 equatorial | 0.0 |
| 2 | C1-O2-C3-O4 7°; O2-C3-C5-C6 -119°; C10-C11-C12-N13 -65°; C11-C12-N13-H28 66°; C3 on C5 axial; F9 on C8 equatorial; C12 on C11 equatorial | 3.4 |
| 3 | C1-O2-C3-O4 -2°; O2-C3-C5-C6 -84°; C10-C11-C12-N13 64°; C11-C12-N13-H28 -75°; C3 on C5 axial; F9 on C8 equatorial; C12 on C11 equatorial | 4.2 |
| 4 | C1-O2-C3-O4 0°; O2-C3-C5-C6 50°; C10-C11-C12-N13 179°; C11-C12-N13-H28 65°; C3 on C5 axial; F9 on C8 equatorial; C12 on C11 equatorial | 4.2 |
| 5 | C1-O2-C3-O4 -1°; O2-C3-C5-C6 20°; C10-C11-C12-N13 48°; C11-C12-N13-H28 -84°; C3 on C5 equatorial; F9 on C8 axial; C12 on C11 axial | 7.0 |